## Conformers (computed, isolated molecules, atoms numbered as in the SMILES, hydrogens last, ±0.004 eV)

### NC/N=C/OC(F)(F)F

conformer	shape	ΔE (eV)
1	H10-N1-C2-N3 57°; N1-C2-N3-C4 124°; N3-C4-O5-C6 -179°; C4-O5-C6-F7 -60°	0.000
2	H10-N1-C2-N3 58°; N1-C2-N3-C4 -180°; N3-C4-O5-C6 0°; C4-O5-C6-F7 -180°	0.049
3	H10-N1-C2-N3 176°; N1-C2-N3-C4 114°; N3-C4-O5-C6 0°; C4-O5-C6-F7 -61°	0.072
4	H10-N1-C2-N3 59°; N1-C2-N3-C4 -179°; N3-C4-O5-C6 179°; C4-O5-C6-F7 -180°	0.076
5	H10-N1-C2-N3 -57°; N1-C2-N3-C4 -116°; N3-C4-O5-C6 -179°; C4-O5-C6-F7 60°	0.099

### NC/N=C\OC(F)(F)F

conformer	shape	ΔE (eV)
1	H10-N1-C2-N3 58°; N1-C2-N3-C4 -180°; N3-C4-O5-C6 180°; C4-O5-C6-F7 -60°	0.000
2	H10-N1-C2-N3 -177°; N1-C2-N3-C4 -162°; N3-C4-O5-C6 -180°; C4-O5-C6-F7 -61°	0.102
3	H10-N1-C2-N3 -153°; N1-C2-N3-C4 -65°; N3-C4-O5-C6 -175°; C4-O5-C6-F7 -60°	0.131

### C[C@H]1SC[C@H]2SCO[C@H]2[C@]1(CO)B(O)O

conformer	shape	ΔE (eV)
1	C9-C10-C11-O12 -173°; C10-C11-O12-H28 -86°; C9-C10-B13-O14 -103°; C10-B13-O14-H29 8°; C10-B13-O15-H30 -178°; C1 on C2 axial; S6 on C5 equatorial; O8 on C9 axial; C11 on C10 equatorial; B13 on C10 axial	0.000
2	C9-C10-C11-O12 -58°; C10-C11-O12-H28 172°; C9-C10-B13-O14 -90°; C10-B13-O14-H29 2°; C10-B13-O15-H30 -2°; C1 on C2 axial; S6 on C5 equatorial; O8 on C9 axial; C11 on C10 equatorial; B13 on C10 axial; hydrogen bond O15-H···O12 1.82 Å	0.000
3	C9-C10-C11-O12 -67°; C10-C11-O12-H28 81°; C9-C10-B13-O14 1°; C10-B13-O14-H29 178°; C10-B13-O15-H30 -1°; C1 on C2 axial; S6 on C5 equatorial; O8 on C9 axial; C11 on C10 equatorial; B13 on C10 axial	0.058
4	C9-C10-C11-O12 -68°; C10-C11-O12-H28 177°; C9-C10-B13-O14 -178°; C10-B13-O14-H29 -179°; C10-B13-O15-H30 179°; C1 on C2 axial; S6 on C5 equatorial; O8 on C9 axial; C11 on C10 equatorial; B13 on C10 axial	0.085
5	C9-C10-C11-O12 -167°; C10-C11-O12-H28 73°; C9-C10-B13-O14 -67°; C10-B13-O14-H29 178°; C10-B13-O15-H30 -176°; hydrogen bond O12-H···O15 2.07 Å	0.349

### C[C@H]1SC[C@H]2SCO[C@H]2[C@@]1(CO)B(O)O

conformer	shape	ΔE (eV)
1	C9-C10-C11-O12 63°; C10-C11-O12-H28 170°; C9-C10-B13-O14 17°; C10-B13-O14-H29 4°; C10-B13-O15-H30 -178°; C1 on C2 axial; S6 on C5 equatorial; O8 on C9 axial; C11 on C10 axial; B13 on C10 equatorial; hydrogen bond O14-H···O8 1.89 Å	0.000
2	C9-C10-C11-O12 -61°; C10-C11-O12-H28 179°; C9-C10-B13-O14 -7°; C10-B13-O14-H29 -6°; C10-B13-O15-H30 178°; hydrogen bond O14-H···O8 1.85 Å	0.111
3	C9-C10-C11-O12 174°; C10-C11-O12-H28 -33°; C9-C10-B13-O14 -5°; C10-B13-O14-H29 -7°; C10-B13-O15-H30 177°; hydrogen bond O12-H···O15 1.98 Å; hydrogen bond O14-H···O8 1.86 Å	0.158
4	C9-C10-C11-O12 68°; C10-C11-O12-H28 -176°; C9-C10-B13-O14 172°; C10-B13-O14-H29 -2°; C10-B13-O15-H30 -175°; C1 on C2 axial; S6 on C5 equatorial; O8 on C9 axial; C11 on C10 axial; B13 on C10 equatorial	0.274
5	C9-C10-C11-O12 168°; C10-C11-O12-H28 170°; C9-C10-B13-O14 136°; C10-B13-O14-H29 174°; C10-B13-O15-H30 -177°; C1 on C2 axial; S6 on C5 equatorial; O8 on C9 axial; C11 on C10 axial; B13 on C10 equatorial	0.296